Bond dissociation enthalpies, computed (gas phase, 298.15 K, machine-learned potential, ±0.5 kcal/mol):

Cc1ccc(CN)nn1:

bond,radicals formed,bond dissociation enthalpy (kcal/mol)
C-N,[CH2]c1ccc(C)nn1 + amino radical ([NH2]),75.6
C-H,Cc1ccc([CH]N)nn1 + hydrogen atom ([H]),77.0
C-H,[CH2]c1ccc(CN)nn1 + hydrogen atom ([H]),91.7
C-C,Cc1cc[c]nn1 + [CH2]N,93.8
N-H,Cc1ccc(C[NH])nn1 + hydrogen atom ([H]),99.6
C-C,methyl radical ([CH3]) + NCc1cc[c]nn1,101.5
C-H,Cc1[c]cc(CN)nn1 + hydrogen atom ([H]),110.5
C-H,Cc1c[c]c(CN)nn1 + hydrogen atom ([H]),110.8

CSC1CC(C=O)OC1=O:

bond,radicals formed,bond dissociation enthalpy (kcal/mol)
C-S,C[S] + O=CC1C[CH]C(=O)O1,68.1
C-S,methyl radical ([CH3]) + O=CC1CC([S])C(=O)O1,76.6
C-C,CSC1C[CH]OC1=O + formyl radical ([CH]=O),80.5
C-H,CSC1C[C](C=O)OC1=O + hydrogen atom ([H]),84.8
C-H,CS[C]1CC(C=O)OC1=O + hydrogen atom ([H]),85.1
C-H,CSC1CC([C]=O)OC1=O + hydrogen atom ([H]),91.3
C-H,[CH2]SC1CC(C=O)OC1=O + hydrogen atom ([H]),97.3
C-H,CSC1[CH]C(C=O)OC1=O + hydrogen atom ([H]),98.8

O=C(O)c1cccc(S(=O)(=O)NC[N+](=O)[O-])c1:

bond,radicals formed,bond dissociation enthalpy (kcal/mol)
C-N,[CH2]NS(=O)(=O)c1cccc(C(=O)O)c1 + O=[N+][O-],57.1
N-S,O=C(O)c1cccc([S](=O)=O)c1 + [NH]C[N+](=O)[O-],73.8
C-S,O=C(O)c1c[c]ccc1 + O=[N+]([O-])CN[S](=O)=O,86.4
C-N,[NH]S(=O)(=O)c1cccc(C(=O)O)c1 + [CH2][N+](=O)[O-],90.6
C-H,O=C(O)c1cccc(S(=O)(=O)N[CH][N+](=O)[O-])c1 + hydrogen atom ([H]),91.0
C-C,O=[C]O + O=[N+]([O-])CNS(=O)(=O)c1c[c]ccc1,106.6
N-H,O=C(O)c1cccc(S(=O)(=O)[N]C[N+](=O)[O-])c1 + hydrogen atom ([H]),107.4
C-O,O=[C]c1cccc(S(=O)(=O)NC[N+](=O)[O-])c1 + hydroxyl radical ([OH]),110.5
O-H,[O]C(=O)c1cccc(S(=O)(=O)NC[N+](=O)[O-])c1 + hydrogen atom ([H]),110.6
C-H,O=C(O)c1c[c]cc(S(=O)(=O)NC[N+](=O)[O-])c1 + hydrogen atom ([H]),113.8
C-H,O=C(O)c1[c]ccc(S(=O)(=O)NC[N+](=O)[O-])c1 + hydrogen atom ([H]),114.7
C-H,O=C(O)c1cc[c]c(S(=O)(=O)NC[N+](=O)[O-])c1 + hydrogen atom ([H]),114.9
C-H,O=C(O)c1[c]c(S(=O)(=O)NC[N+](=O)[O-])ccc1 + hydrogen atom ([H]),115.5

COC(=O)c1cccc(SC)n1:

bond,radicals formed,bond dissociation enthalpy (kcal/mol)
C-S,COC(=O)c1cccc([S])n1 + methyl radical ([CH3]),74.9
C-S,COC(=O)c1ccc[c]n1 + C[S],85.0
C-O,methyl radical ([CH3]) + CSc1cccc(C([O])=O)n1,87.3
C-H,[CH2]Sc1cccc(C(=O)OC)n1 + hydrogen atom ([H]),94.8
C-H,[CH2]OC(=O)c1cccc(SC)n1 + hydrogen atom ([H]),99.1
C-O,methoxy radical (C[O]) + CSc1cccc([C]=O)n1,100.6
C-C,CO[C]=O + CSc1ccc[c]n1,100.9
C-H,COC(=O)c1c[c]cc(SC)n1 + hydrogen atom ([H]),112.4
C-H,COC(=O)c1cc[c]c(SC)n1 + hydrogen atom ([H]),113.8
C-H,COC(=O)c1[c]ccc(SC)n1 + hydrogen atom ([H]),115.4

COC(=O)c1ccc2nc(C=O)[nH]c2c1:

bond,radicals formed,bond dissociation enthalpy (kcal/mol)
C-O,methyl radical ([CH3]) + [O]C(=O)c1ccc2nc(C=O)[nH]c2c1,87.9
C-H,COC(=O)c1ccc2nc([C]=O)[nH]c2c1 + hydrogen atom ([H]),94.8
C-H,[CH2]OC(=O)c1ccc2nc(C=O)[nH]c2c1 + hydrogen atom ([H]),99.3
C-O,methoxy radical (C[O]) + O=[C]c1ccc2nc(C=O)[nH]c2c1,100.7
C-C,COC(=O)c1ccc2n[c][nH]c2c1 + formyl radical ([CH]=O),103.3
N-H,COC(=O)c1ccc2c(c1)[N]C(C=O)=N2 + hydrogen atom ([H]),105.7
C-C,CO[C]=O + O=Cc1nc2cc[c]cc2[nH]1,108.3
C-H,COC(=O)c1[c]cc2nc(C=O)[nH]c2c1 + hydrogen atom ([H]),114.2
C-H,COC(=O)c1[c]c2[nH]c(C=O)nc2cc1 + hydrogen atom ([H]),115.0
C-H,COC(=O)c1c[c]c2nc(C=O)[nH]c2c1 + hydrogen atom ([H]),115.1

CC(C)c1cccc(C(N)=O)c1:

bond,radicals formed,bond dissociation enthalpy (kcal/mol)
C-C,methyl radical ([CH3]) + C[CH]c1cccc(C(N)=O)c1,76.8
C-H,C[C](C)c1cccc(C(N)=O)c1 + hydrogen atom ([H]),87.0
C-N,CC(C)c1cccc([C]=O)c1 + amino radical ([NH2]),97.9
C-C,CC(C)c1c[c]ccc1 + N[C]=O,100.6
C-C,isopropyl radical (C[CH]C) + NC(=O)c1c[c]ccc1,101.3
C-H,[CH2]C(C)c1cccc(C(N)=O)c1 + hydrogen atom ([H]),101.7
C-H,CC(C)c1[c]c(C(N)=O)ccc1 + hydrogen atom ([H]),110.3
N-H,CC(C)c1cccc(C([NH])=O)c1 + hydrogen atom ([H]),110.4
C-H,CC(C)c1cc[c]c(C(N)=O)c1 + hydrogen atom ([H]),111.0
C-H,CC(C)c1[c]ccc(C(N)=O)c1 + hydrogen atom ([H]),112.3
C-H,CC(C)c1c[c]cc(C(N)=O)c1 + hydrogen atom ([H]),112.7

COC1CC([N+](=O)[O-])CCC1=O:

bond,radicals formed,bond dissociation enthalpy (kcal/mol)
C-N,COC1C[CH]CCC1=O + O=[N+][O-],61.7
C-O,methoxy radical (C[O]) + O=C1[CH]CC([N+](=O)[O-])CC1,77.6
C-H,CO[C]1CC([N+](=O)[O-])CCC1=O + hydrogen atom ([H]),83.1
C-O,methyl radical ([CH3]) + [O]C1CC([N+](=O)[O-])CCC1=O,83.5
C-H,COC1CC([N+](=O)[O-])C[CH]C1=O + hydrogen atom ([H]),92.0
C-H,COC1C[C]([N+](=O)[O-])CCC1=O + hydrogen atom ([H]),95.3
C-H,[CH2]OC1CC([N+](=O)[O-])CCC1=O + hydrogen atom ([H]),96.9
C-H,COC1CC([N+](=O)[O-])[CH]CC1=O + hydrogen atom ([H]),99.4
C-H,COC1[CH]C([N+](=O)[O-])CCC1=O + hydrogen atom ([H]),100.3

C=Cc1cncc(C2CC2)c1:

bond,radicals formed,bond dissociation enthalpy (kcal/mol)
C-H,C=Cc1cncc([C]2CC2)c1 + hydrogen atom ([H]),98.1
C-H,C=[C]c1cncc(C2CC2)c1 + hydrogen atom ([H]),103.6
C-H,C=Cc1cn[c]c(C2CC2)c1 + hydrogen atom ([H]),106.3
C-H,C=Cc1[c]ncc(C2CC2)c1 + hydrogen atom ([H]),106.6
C-H,C=Cc1cncc(C2[CH]C2)c1 + hydrogen atom ([H]),108.8
C-H,[CH]=Cc1cncc(C2CC2)c1 + hydrogen atom ([H]),110.9
C-H,C=Cc1[c]c(C2CC2)cnc1 + hydrogen atom ([H]),111.1
C-C,C=Cc1c[c]cnc1 + [CH]1CC1,113.2
C-C,vinyl radical ([CH]=C) + [c]1cncc(C2CC2)c1,116.2